**Calculated geometry (gas phase, Å, at the energy minimum)**

23
C9H12O2
C -1.633 1.196 0.833
C 2.569 0.500 -1.125
H -1.480 2.271 0.896
C -0.435 0.330 0.387
H 2.762 -1.593 -1.321
H -0.084 -1.237 1.993
H 3.249 2.608 -1.602
H 2.180 -1.040 0.242
H -0.068 0.783 -1.677
C 2.123 -0.859 -0.835
H -2.641 0.117 2.549
H 0.504 0.807 0.674
C -0.863 -0.725 1.431
C -0.367 -0.085 -1.079
H -1.526 -1.460 0.976
H -1.077 0.862 2.925
H -2.501 0.981 0.212
O -1.603 -0.569 -1.531
C -1.668 0.384 2.146
C 0.691 -1.156 -1.252
H -1.446 -1.482 -1.807
O 0.387 -2.256 -1.658
C 2.928 1.622 -1.378
SMILES: C#CCC(=O)[C@@H](O)C1CCC1

13
C5H5FO2
H -0.243 0.568 -3.622
H -2.154 0.636 0.170
O -0.294 1.046 1.806
H 1.518 -0.394 -0.369
C -0.176 0.309 0.859
C 1.151 -0.435 0.653
F 0.821 -1.769 0.900
H 1.638 0.445 2.243
O 2.099 0.007 1.512
H -1.592 -1.039 0.050
C -1.310 0.005 -0.097
C -0.911 0.215 -1.486
C -0.548 0.406 -2.618
SMILES: C#CCC(=O)[C@@H](O)F

24
C9H12O3
C 0.748 -0.376 0.243
H -0.334 -2.708 -0.957
H 3.207 3.037 0.362
O -2.805 -0.475 -1.061
H 2.297 3.825 -0.956
H -2.888 0.240 -0.415
C 1.562 1.897 -0.408
H -0.988 -0.658 -1.996
H -2.011 -2.874 -1.457
H 2.551 0.589 0.948
H 1.073 1.294 1.573
C -0.704 -0.047 0.001
C 2.220 3.205 -0.069
H 0.772 -1.148 1.016
C -1.722 -2.714 0.615
C -1.464 -0.862 -1.029
C -2.006 -2.956 1.761
H 1.621 3.718 0.684
O 1.073 1.682 -1.497
C -1.351 -2.368 -0.754
O -1.279 0.829 0.611
H 1.179 -0.801 -0.662
H -2.275 -3.178 2.764
C 1.523 0.849 0.684
SMILES: C#CC[C@@H](O)C(=O)CCC(C)=O

18
C6H9NO2
O -0.243 -1.262 -1.441
H -2.013 -2.581 0.108
N -1.451 -2.256 0.884
C 2.737 0.225 0.724
H -2.090 -0.269 0.849
C -0.543 -0.448 -0.595
H 0.423 0.305 -2.469
C -0.300 1.031 -0.865
O 0.305 1.197 -2.113
C 0.556 1.675 0.235
H 3.602 -0.361 0.911
H -0.500 -0.522 1.524
C -1.170 -0.848 0.726
H -0.587 -2.779 0.827
C 1.768 0.909 0.509
H -1.277 1.529 -0.860
H -0.030 1.778 1.150
H 0.814 2.677 -0.103
SMILES: C#CC[C@@H](O)C(=O)CN